# Deprotonation enthalpies (computed, isolated molecules, 298.15 K, from a machine-learned potential, ±2 kJ/mol)

## Oc1nc(Cl)co1

ion formed: atom; deprotonation enthalpy (kJ/mol)
- [O-]c1nc(Cl)co1: O; 1363.1

## CSCC(=O)N=CC(N)=O

- CS[CH-]C(=O)N=CC(N)=O: C; 1429.3
- CSCC(=O)N=CC([NH-])=O: N; 1464.7

## CC(=O)Nc1cc(S)co1

- CC(=O)Nc1cc([S-])co1: S; 1415.3
- [CH2-]C(=O)Nc1cc(S)co1: C; 1520.4